Computed dissociation curves (gas phase, molecules kept rigid in the shapes that they have in contact, zero with the same shapes far apart, ±0.1 kcal/mol)

CO[C@@H](C)CN and FC(F)F (fluoroform), O···H

distance (Å),interaction energy (kcal/mol)
1.78,-1.8
1.98,-4.1
2.18,-4.6
2.38,-4.4
2.58,-3.8
2.88,-2.9
3.18,-2.2
3.68,-1.3
4.18,-0.8
5.18,-0.4
6.18,-0.2
8.18,-0.1

OC=O and CS(C)=O (dimethyl sulfoxide), H···O

distance (Å),interaction energy (kcal/mol)
1.28,-4.6
1.48,-12.8
1.68,-14.5
1.88,-13.6
2.08,-11.8
2.38,-9.0
2.68,-6.7
3.18,-4.1
3.68,-2.6
4.68,-1.2
5.68,-0.6
7.68,-0.2

c1cnc[nH]1 and CS(C)(=O)=O (dimethyl sulfone), N···S

distance (Å),interaction energy (kcal/mol)
3.37,-5.5
3.57,-8.5
3.77,-9.3
3.97,-8.8
4.17,-7.9
4.47,-6.4
4.77,-5.1
5.27,-3.4
5.77,-2.3
6.77,-1.2
7.77,-0.7
9.77,-0.3

C[C@@H](O)[C@@H](O)Cl and S (hydrogen sulfide), H···S

distance (Å),interaction energy (kcal/mol)
2.07,-2.0
2.27,-3.9
2.47,-4.4
2.67,-4.2
2.87,-3.6
3.17,-2.8
3.47,-2.0
3.97,-1.2
4.47,-0.7
5.47,-0.3
6.47,-0.1
8.47,0.0